# Calculated geometry and vibrations (gas phase, Å, at the energy minimum)

## O=C(CB(O)O)C[C@@H]1CO1, C5H9BO4

Frequencies (harmonic, cm-1): 23, 29, 74, 88, 157, 206, 299, 336, 358, 417, 444, 480, 549, 611, 684, 772, 789, 818, 835, 875, 887, 944, 963, 1035, 1064, 1096, 1120, 1154, 1159, 1168, 1181, 1241, 1286, 1308, 1327, 1387, 1440, 1447, 1462, 1462, 1534, 1739, 3019, 3052, 3115, 3118, 3125, 3135, 3212, 3692, 3851
Zero-point energy: 4.065 eV
Entropy at 298.15 K (vibrations below 60 cm^-1 counted as 60): 426.2 J/(mol K)
Rotational constants (GHz): 2.660, 0.670, 0.558

19
O=C(CB(O)O)C[C@@H]1CO1 C5H9BO4
H -1.200 -1.341 1.837
H -2.752 0.192 3.063
H 3.661 1.445 -2.085
H 0.741 1.182 0.067
B 2.240 0.346 -1.384
H -1.656 0.622 -0.482
H 1.613 -0.219 0.612
H -2.085 -1.106 -0.558
C -2.374 0.488 2.094
C -1.392 -0.379 -0.137
C -1.472 -0.402 1.367
O 0.197 -1.746 -1.249
C 0.001 -0.721 -0.618
H 1.842 -1.356 -2.159
H -2.983 1.186 1.534
C 1.120 0.218 -0.266
O 2.474 -0.634 -2.288
O -0.968 0.748 2.049
O 2.994 1.479 -1.396

## C#CC[C@@H]1CC[C@@H](CC#N)C1=O, C10H11NO

Frequencies (harmonic, cm-1): 29, 52, 79, 89, 145, 201, 219, 245, 325, 333, 351, 365, 451, 521, 532, 603, 639, 643, 661, 706, 748, 843, 853, 905, 913, 940, 964, 983, 997, 1063, 1088, 1136, 1154, 1181, 1196, 1239, 1258, 1292, 1300, 1332, 1338, 1346, 1354, 1374, 1391, 1471, 1476, 1502, 1513, 1803, 2175, 2297, 3025, 3029, 3048, 3054, 3057, 3070, 3101, 3113, 3119, 3120, 3461
Zero-point energy: 5.072 eV
Entropy at 298.15 K (vibrations below 60 cm^-1 counted as 60): 449.6 J/(mol K)
Rotational constants (GHz): 1.909, 0.583, 0.557

23
C#CC[C@@H]1CC[C@@H](CC#N)C1=O C10H11NO
C 1.469 0.278 -0.322
C -0.725 -0.471 -0.967
H -2.667 -1.391 -0.943
C 0.305 2.466 1.462
H 1.368 1.319 -0.634
H 0.129 0.925 2.862
C 0.752 -0.640 -1.321
C -1.683 -1.589 -1.368
H 1.052 -1.677 -1.156
C 0.710 0.066 0.988
N -0.811 -3.895 -0.480
H -0.430 4.411 0.557
C -1.221 -2.889 -0.877
H -1.096 0.463 -1.400
C 0.763 1.193 2.017
H 1.064 -0.854 1.466
H 2.530 0.054 -0.234
C -0.713 -0.239 0.541
C -0.082 3.495 0.968
O -1.680 -0.299 1.258
H 1.781 1.306 2.391
H -1.782 -1.646 -2.451
H 0.968 -0.387 -2.357

## CC#CCOC(=S)CN, C6H9NOS

Frequencies (harmonic, cm-1): 22, 28, 46, 65, 150, 190, 208, 240, 291, 311, 366, 385, 477, 510, 601, 757, 827, 890, 898, 1016, 1021, 1056, 1059, 1121, 1164, 1188, 1235, 1259, 1292, 1373, 1394, 1413, 1421, 1477, 1491, 1493, 1495, 1673, 2328, 3048, 3052, 3061, 3106, 3128, 3130, 3138, 3512, 3598
Zero-point energy: 3.906 eV
Entropy at 298.15 K (vibrations below 60 cm^-1 counted as 60): 443.2 J/(mol K)
Rotational constants (GHz): 2.284, 0.614, 0.494

18
CC#CCOC(=S)CN C6H9NOS
H 0.880 -1.872 0.006
O -0.002 -0.176 0.788
H 1.674 1.879 -3.659
H 0.302 0.893 -4.171
N -2.505 0.494 1.755
H -2.963 -0.349 1.434
S 0.534 -1.836 2.767
C -0.263 -0.633 2.010
C 1.127 -0.195 -1.262
C -1.397 0.161 2.630
C 1.283 0.865 -3.701
H 1.999 -0.656 0.611
C 1.071 -0.800 0.059
H -2.168 0.976 0.933
H -1.758 -0.395 3.489
C 1.198 0.286 -2.365
H 1.944 0.270 -4.329
H -0.957 1.088 3.005

## NS(=O)(=O)c1ccnc(C#C[C@@H]2CSCC[C@H]3CCCC[C@@H]32)c1, C17H22N2O2S2

Frequencies (harmonic, cm-1): 3, 18, 21, 28, 45, 76, 103, 114, 132, 152, 163, 178, 208, 223, 231, 280, 281, 300, 305, 325, 330, 352, 370, 381, 416, 440, 442, 450, 483, 508, 513, 525, 542, 550, 566, 615, 627, 635, 700, 718, 752, 755, 772, 792, 827, 848, 859, 867, 893, 895, 907, 920, 933, 963, 972, 989, 994, 1001, 1016, 1060, 1068, 1076, 1087, 1106, 1113, 1120, 1121, 1127, 1137, 1165, 1166, 1199, 1209, 1232, 1247, 1247, 1267, 1280, 1288, 1291, 1310, 1314, 1316, 1329, 1336, 1350, 1365, 1372, 1382, 1384, 1393, 1400, 1412, 1415, 1422, 1479, 1490, 1490, 1493, 1495, 1497, 1499, 1508, 1589, 1600, 1624, 2296, 2990, 3004, 3011, 3014, 3019, 3022, 3025, 3060, 3062, 3064, 3068, 3074, 3075, 3080, 3094, 3109, 3117, 3184, 3220, 3221, 3544, 3662
Zero-point energy: 10.116 eV
Entropy at 298.15 K (vibrations below 60 cm^-1 counted as 60): 644.7 J/(mol K)
Rotational constants (GHz): 0.455, 0.080, 0.071

45
NS(=O)(=O)c1ccnc(C#C[C@@H]2CSCC[C@H]3CCCC[C@@H]32)c1 C17H22N2O2S2
H -1.584 3.418 -1.231
C 0.794 -3.914 2.274
H 2.122 -1.779 0.123
H -1.056 6.684 -2.720
S -2.421 5.085 -3.439
H 0.337 -0.559 5.365
C -1.668 3.486 -3.381
S 1.754 0.289 3.747
H -0.616 0.077 2.082
C -0.761 1.649 -2.162
H 1.501 -5.425 0.904
H 0.691 -1.605 -0.880
H -1.661 3.222 -5.518
H 2.352 0.079 1.435
C 1.484 0.491 1.948
H 0.030 -3.932 -0.401
N -1.137 6.097 -3.537
H -0.251 -4.230 2.179
H -0.579 0.978 -5.337
O -3.128 5.171 -4.675
C 1.084 -2.107 0.005
C -0.806 1.551 -4.448
C 0.279 -1.692 1.239
H 0.590 -2.692 4.564
C -1.360 2.914 -2.159
H -0.608 -0.002 4.017
H -0.908 -2.310 3.741
H 2.629 -4.109 1.182
H 1.193 -4.408 3.162
C 0.838 -2.398 2.481
C 0.152 -2.046 3.799
C 1.570 -4.344 1.037
C 0.202 -0.154 1.398
H 1.650 -3.886 -1.074
C 1.058 -3.617 -0.197
O -3.047 5.303 -2.177
C -0.148 0.491 0.131
H 1.454 1.560 1.751
H 1.892 -2.112 2.577
H -0.753 -2.037 1.091
N -0.484 0.976 -3.289
H -1.127 6.609 -4.407
C 0.269 -0.591 4.278
C -0.423 1.019 -0.921
C -1.401 2.802 -4.558